# Conformers of C[Si](C)(C)C1=CCC[C@H]1C1CCC1 (calculated, isolated molecules, atoms numbered as in the SMILES, hydrogens last, ±0.004 eV)

conformer	shape	energy above the lowest (eV)
1	C1-Si2-C5-C6 7°; C8-C9-C10-C11 -160°	0.000
2	C1-Si2-C5-C6 146°; C8-C9-C10-C11 51°	0.008
3	C1-Si2-C5-C6 -102°; C8-C9-C10-C11 -69°	0.019
4	C1-Si2-C5-C6 -96°; C8-C9-C10-C11 -52°	0.059
5	C1-Si2-C5-C6 -77°; C8-C9-C10-C11 174°	0.065